**Bond lengths and angles, calculated (isolated molecules, atoms numbered as in the SMILES, hydrogens last)**

**CC(=O)[C@@H](C#N)CC1CC1**

bond: length (Å)
- C1-C2: 1.498
- C2=O3: 1.208
- C2-C4: 1.539
- C4-C5: 1.463
- C5#N6: 1.157
- C4-C7: 1.542
- C7-C8: 1.504
- C8-C9: 1.506
- C9-C10: 1.504
- C10-C8: 1.500

angle: value (degrees)
- C1-C2-O3: 123.3
- C1-C2-C4: 119.0
- O3-C2-C4: 117.7
- C2-C4-C5: 113.2
- C2-C4-C7: 109.7
- C5-C4-C7: 110.9
- C4-C5-N6: 178.8
- C4-C7-C8: 113.1
- C7-C8-C9: 119.5
- C7-C8-C10: 118.8
- C9-C8-C10: 60.0
- C8-C9-C10: 59.8
- C9-C10-C8: 60.2

**C=C[C@@H](OC/C=C/C=O)C(F)(F)F**

bond: length (Å)
- C1=C2: 1.331
- C2-C3: 1.497
- C3-O4: 1.414
- O4-C5: 1.412
- C5-C6: 1.496
- C6=C7: 1.336
- C7-C8: 1.468
- C8=O9: 1.210
- C3-C10: 1.521
- C10-F11: 1.333
- C10-F12: 1.336
- C10-F13: 1.332

angle: value (degrees)
- C1-C2-C3: 122.7
- C2-C3-O4: 111.9
- C2-C3-C10: 111.5
- O4-C3-C10: 105.3
- C3-O4-C5: 113.2
- O4-C5-C6: 113.7
- C5-C6-C7: 125.7
- C6-C7-C8: 119.7
- C7-C8-O9: 124.2
- C3-C10-F11: 111.3
- C3-C10-F12: 110.1
- C3-C10-F13: 111.9
- F11-C10-F12: 107.7
- F11-C10-F13: 107.8

**C=C[C@@H](OC/C=C\C=O)C(F)(F)F**

bond: length (Å)
- C1=C2: 1.330
- C2-C3: 1.499
- C3-O4: 1.408
- O4-C5: 1.420
- C5-C6: 1.491
- C6=C7: 1.341
- C7-C8: 1.468
- C8=O9: 1.216
- C3-C10: 1.520
- C10-F11: 1.334
- C10-F12: 1.332
- C10-F13: 1.337

angle: value (degrees)
- C1-C2-C3: 122.8
- C2-C3-O4: 112.2
- C2-C3-C10: 111.5
- O4-C3-C10: 105.7
- C3-O4-C5: 112.2
- O4-C5-C6: 106.9
- C5-C6-C7: 125.8
- C6-C7-C8: 123.0
- C7-C8-O9: 123.9
- C3-C10-F11: 112.0
- C3-C10-F12: 111.5
- C3-C10-F13: 110.1
- F11-C10-F12: 107.8
- F11-C10-F13: 107.7

**CC(=O)Nc1cnc(N)nc1C(C)C**

bond: length (Å)
- C1-C2: 1.508
- C2=O3: 1.214
- C2-N4: 1.369
- N4-C5: 1.418
- C5:C6: 1.388
- C6:N7: 1.327
- N7:C8: 1.340
- C8-N9: 1.364
- C8:N10: 1.336
- N10:C11: 1.333
- C11-C12: 1.505
- C12-C13: 1.527
- C12-C14: 1.527
- C11:C5: 1.398

angle: value (degrees)
- C1-C2-O3: 122.4
- C1-C2-N4: 115.3
- O3-C2-N4: 122.3
- C2-N4-C5: 122.7
- N4-C5-C6: 119.9
- N4-C5-C11: 123.1
- C6-C5-C11: 117.0
- C5-C6-N7: 123.5
- C6-N7-C8: 114.9
- N7-C8-N9: 116.6
- N7-C8-N10: 126.7
- N9-C8-N10: 116.7
- C8-N10-C11: 117.7
- N10-C11-C12: 116.3

**C[S@@](=O)c1cccc(CCC#N)c1**

bond: length (Å)
- C1-S2: 1.800
- S2=O3: 1.481
- S2-C4: 1.791
- C4:C5: 1.386
- C5:C6: 1.392
- C6:C7: 1.390
- C7:C8: 1.396
- C8-C9: 1.503
- C9-C10: 1.539
- C10-C11: 1.463
- C11#N12: 1.156
- C8:C13: 1.392
- C13:C4: 1.389

angle: value (degrees)
- C1-S2-O3: 106.6
- C1-S2-C4: 95.4
- O3-S2-C4: 107.1
- S2-C4-C5: 118.9
- S2-C4-C13: 119.6
- C5-C4-C13: 121.5
- C4-C5-C6: 118.6
- C5-C6-C7: 120.3
- C6-C7-C8: 120.9
- C7-C8-C9: 121.0
- C7-C8-C13: 118.8
- C9-C8-C13: 120.1
- C8-C9-C10: 111.8
- C9-C10-C11: 111.5

**COC(=O)C(C)(C)CC(C)=O**

bond: length (Å)
- C1-O2: 1.431
- O2-C3: 1.337
- C3=O4: 1.207
- C3-C5: 1.520
- C5-C6: 1.534
- C5-C7: 1.526
- C5-C8: 1.527
- C8-C9: 1.514
- C9-C10: 1.506
- C9=O11: 1.212

angle: value (degrees)
- C1-O2-C3: 114.2
- O2-C3-O4: 123.3
- O2-C3-C5: 113.1
- O4-C3-C5: 123.5
- C3-C5-C6: 106.3
- C3-C5-C7: 113.2
- C3-C5-C8: 107.6
- C6-C5-C7: 109.5
- C6-C5-C8: 108.6
- C7-C5-C8: 111.5
- C5-C8-C9: 114.9
- C8-C9-C10: 116.0
- C8-C9-O11: 122.2
- C10-C9-O11: 121.8